Electron affinities of radicals, computed (isolated molecules, 298.15 K, ±0.5 kcal/mol):

radical: anion | electron affinity (kcal/mol)
[CH2]C(=O)Oc1coc(C2CC2)n1: [CH2-]C(=O)Oc1coc(C2CC2)n1 | 50.2